## Computed isomers of C12H18N4O2S (isolated molecules, 298.15 K, ±1.2 kJ/mol)

isomer: enthalpy above the lowest of these (kJ/mol)
- O=S(=O)(N[C@H]1CC[C@H]2CCCC[C@H]21)c1nccnn1: 3.5
- O=S(=O)(N[C@H]1CC[C@@H]2CCCC[C@H]21)c1nccnn1: 3.0
- O=S(=O)(N[C@H]1CC[C@@H]2CCCC[C@@H]21)c1nccnn1: 0.4
- O=S(=O)(N[C@H]1CC[C@H]2CCCC[C@@H]21)c1nccnn1: 0.0